## Computed conformers (isolated molecules, atoms numbered as in the SMILES, hydrogens last, machine-learned potential, ±0.4 kJ/mol)

### C#C[C@@H](C=O)CCF

| conformer | shape | relative energy (kJ/mol) |
| --- | --- | --- |
| 1 | C2-C3-C4-O5 131°; C2-C3-C6-C7 63°; C3-C6-C7-F8 61° | 0.0 |
| 2 | C2-C3-C4-O5 124°; C2-C3-C6-C7 167°; C3-C6-C7-F8 -60° | 1.3 |
| 3 | C2-C3-C4-O5 -162°; C2-C3-C6-C7 -54°; C3-C6-C7-F8 -58° | 4.0 |
| 4 | C2-C3-C4-O5 136°; C2-C3-C6-C7 64°; C3-C6-C7-F8 178° | 6.1 |
| 5 | C2-C3-C4-O5 128°; C2-C3-C6-C7 166°; C3-C6-C7-F8 -174° | 8.4 |

### C#C[C@@H](C=O)CN

| conformer | shape | relative energy (kJ/mol) |
| --- | --- | --- |
| 1 | C2-C3-C4-O5 126°; C2-C3-C6-N7 171°; C3-C6-N7-H13 78° | 0.0 |
| 2 | C2-C3-C4-O5 135°; C2-C3-C6-N7 -58°; C3-C6-N7-H13 56° | 0.5 |
| 3 | C2-C3-C4-O5 135°; C2-C3-C6-N7 64°; C3-C6-N7-H13 175° | 3.4 |
| 4 | C2-C3-C4-O5 128°; C2-C3-C6-N7 172°; C3-C6-N7-H13 -60° | 3.6 |
| 5 | C2-C3-C4-O5 135°; C2-C3-C6-N7 59°; C3-C6-N7-H13 62° | 5.5 |

### C#C[C@@H](C=O)CO

| conformer | shape | relative energy (kJ/mol) |
| --- | --- | --- |
| 1 | C2-C3-C4-O5 132°; C2-C3-C6-O7 174°; C3-C6-O7-H13 69°; hydrogen bond O7-H···O5 2.16 Å | 0.0 |
| 2 | C2-C3-C4-O5 130°; C2-C3-C6-O7 -62°; C3-C6-O7-H13 -69°; hydrogen bond O7-H···O5 2.23 Å | 5.6 |
| 3 | C2-C3-C4-O5 134°; C2-C3-C6-O7 61°; C3-C6-O7-H13 -62° | 7.9 |
| 4 | C2-C3-C4-O5 -7°; C2-C3-C6-O7 -62°; C3-C6-O7-H13 58° | 10.6 |
| 5 | C2-C3-C4-O5 -120°; C2-C3-C6-O7 -175°; C3-C6-O7-H13 -65° | 11.9 |

### C#CC[C@@H](Br)C=O

| conformer | shape | relative energy (kJ/mol) |
| --- | --- | --- |
| 1 | C2-C3-C4-Br5 67°; C3-C4-C6-O7 2° | 0.0 |
| 2 | C2-C3-C4-Br5 170°; C3-C4-C6-O7 -8° | 0.8 |
| 3 | C2-C3-C4-Br5 179°; C3-C4-C6-O7 128° | 1.6 |
| 4 | C2-C3-C4-Br5 -65°; C3-C4-C6-O7 108° | 4.2 |
| 5 | C2-C3-C4-Br5 64°; C3-C4-C6-O7 114° | 5.0 |